**Vibrations, calculated (gas phase, harmonic)**

C#Cc1conc1Nc1cccnn1, C9H6N4O:

Frequencies (harmonic, cm-1): 43, 44, 81, 157, 163, 204, 298, 312, 327, 389, 466, 521, 531, 558, 570, 574, 615, 635, 672, 691, 720, 762, 801, 824, 862, 878, 922, 945, 962, 1013, 1038, 1070, 1132, 1167, 1183, 1201, 1219, 1298, 1320, 1364, 1435, 1480, 1527, 1604, 1620, 1632, 1660, 2179, 3199, 3214, 3241, 3279, 3459, 3595
Zero-point energy: 88.1 kcal/mol
Entropy at 298.15 K (vibrations below 60 cm^-1 counted as 60): 441.4 J/(mol K)
Rotational constants (GHz): 1.502, 0.421, 0.329

CC(=O)Oc1cccc(OC[N+](=O)[O-])c1, C9H9NO5:

Frequencies (harmonic, cm-1): 27, 35, 44, 59, 78, 96, 97, 201, 245, 272, 327, 332, 371, 422, 462, 529, 536, 573, 585, 600, 610, 680, 694, 718, 756, 795, 850, 893, 903, 922, 968, 988, 1020, 1035, 1071, 1096, 1118, 1151, 1173, 1213, 1248, 1288, 1302, 1324, 1356, 1380, 1407, 1410, 1480, 1480, 1487, 1500, 1532, 1635, 1651, 1660, 1822, 3068, 3092, 3144, 3175, 3186, 3199, 3217, 3223, 3229
Zero-point energy: 111.6 kcal/mol
Entropy at 298.15 K (vibrations below 60 cm^-1 counted as 60): 501.3 J/(mol K)
Rotational constants (GHz): 0.779, 0.442, 0.316

CS(=O)(=O)/C=C/[C@H]1C[C@@H]1c1ccco1, C10H12O3S:

Frequencies (harmonic, cm-1): 31, 43, 45, 77, 114, 142, 181, 212, 239, 281, 302, 345, 359, 413, 424, 490, 516, 539, 606, 671, 693, 741, 762, 785, 810, 834, 867, 876, 888, 899, 925, 954, 973, 975, 991, 1004, 1029, 1078, 1091, 1110, 1115, 1165, 1180, 1183, 1214, 1233, 1253, 1290, 1313, 1343, 1352, 1374, 1420, 1424, 1462, 1463, 1490, 1560, 1653, 1684, 3060, 3150, 3151, 3165, 3177, 3183, 3188, 3192, 3249, 3260, 3270, 3295
Zero-point energy: 128.4 kcal/mol
Entropy at 298.15 K (vibrations below 60 cm^-1 counted as 60): 490.7 J/(mol K)
Rotational constants (GHz): 1.769, 0.216, 0.211

CS(=O)(=O)/C=C\[C@H]1C[C@H]1c1ccco1, C10H12O3S:

Frequencies (harmonic, cm-1): 6, 36, 47, 65, 126, 162, 188, 218, 257, 264, 305, 343, 370, 437, 470, 504, 558, 610, 617, 626, 699, 720, 750, 762, 805, 825, 843, 876, 880, 898, 903, 954, 975, 976, 993, 1000, 1033, 1072, 1086, 1110, 1136, 1143, 1170, 1173, 1209, 1231, 1257, 1272, 1340, 1354, 1370, 1390, 1427, 1432, 1458, 1462, 1496, 1552, 1649, 1670, 3056, 3147, 3151, 3163, 3163, 3172, 3207, 3221, 3247, 3258, 3269, 3293
Zero-point energy: 128.5 kcal/mol
Entropy at 298.15 K (vibrations below 60 cm^-1 counted as 60): 485.7 J/(mol K)
Rotational constants (GHz): 1.272, 0.341, 0.304